# Electron affinities of radicals (computed, isolated molecules, 298.15 K, ±0.02 eV)

radical,anion,electron affinity (eV)
N#C[C]1CCCC1,N#C[C-]1CCCC1,1.100
CCc1ccc([NH])o1,CCc1ccc([NH-])o1,1.128
N#C[C](O)C=CC(=O)O,N#C[C-](O)C=CC(=O)O,2.495
N#CC(O)C=CC([O])=O,N#CC(O)C=CC(=O)[O-],4.443